Distorted molecules: computed positions (Å) and forces (eV/Å, ±0.009); atoms in the order of the SMILES, hydrogens last

O=C[C@@H]1O[C@H]1Cc1ccccc1

Energy above the relaxed shape: 0.220 eV

atom x y z Fx Fy Fz
O1 -5.108 0.383 0.061 -1.628 -0.070 0.833
C2 -4.049 0.302 -0.465 1.112 0.336 -1.033
C3 -2.813 0.852 0.114 0.646 -0.522 -0.147
O4 -1.785 1.164 -0.833 -0.005 -0.257 0.124
C5 -1.593 0.032 0.023 0.534 0.628 0.413
C6 -0.482 0.142 1.065 -1.465 -0.516 0.346
C7 0.843 -0.080 0.474 1.792 -0.427 -0.638
C8 1.569 -1.233 0.767 0.837 -0.510 -0.089
C9 2.839 -1.518 0.204 -0.397 1.905 -0.354
C10 3.391 -0.541 -0.664 -0.952 -0.267 0.031
C11 2.663 0.621 -1.018 -0.002 -1.253 1.325
C12 1.427 0.847 -0.406 -0.352 0.037 -0.720
H13 -3.910 -0.126 -1.469 -0.001 -0.277 -0.123
H14 -2.921 1.530 0.929 -0.086 0.410 0.487
H15 -1.622 -0.914 -0.488 -0.177 -0.279 -0.248
H16 -0.515 1.128 1.492 -0.207 0.477 0.301
H17 -0.707 -0.599 1.873 0.284 0.562 -0.610
H18 1.153 -1.926 1.481 -0.099 -0.205 0.061
H19 3.421 -2.389 0.476 -0.238 0.000 -0.023
H20 4.339 -0.710 -1.142 0.282 -0.092 0.032
H21 3.092 1.324 -1.704 0.001 0.240 -0.199
H22 0.832 1.695 -0.731 0.121 0.080 0.229

O[C@@H](Cl)Cc1ccccc1

Energy above the relaxed shape: 4.920 eV

atom x y z Fx Fy Fz
O1 1.559 -1.443 1.574 2.085 -5.004 -0.020
C2 0.660 -2.257 0.923 -1.857 4.080 -0.354
Cl3 -0.919 -2.352 1.852 0.434 -0.139 -0.282
C4 0.422 -1.756 -0.549 -16.392 3.717 8.648
C5 -0.036 -0.174 -0.466 -0.029 -1.138 -0.901
C6 0.962 0.814 -0.631 2.257 -1.240 0.970
C7 0.642 2.126 -0.590 -4.666 -1.173 1.011
C8 -0.782 2.492 -0.358 11.551 10.344 -1.514
C9 -1.640 1.661 -0.360 -13.376 -9.445 0.947
C10 -1.359 0.308 -0.382 0.405 -6.552 -0.172
H11 1.306 -0.601 1.670 -1.897 4.722 0.232
H12 1.077 -3.172 0.950 1.067 -3.264 0.005
H13 1.227 -1.805 -0.825 14.714 -1.164 -6.844
H14 -0.452 -2.295 -0.895 0.635 -0.346 -0.877
H15 2.062 0.512 -0.555 -1.565 0.369 -0.604
H16 1.304 2.877 -0.560 2.491 2.419 -0.149
H17 -0.951 3.584 -0.374 -0.136 -0.719 0.272
H18 -2.824 1.747 -0.243 2.662 0.860 -0.290
H19 -2.135 -0.704 -0.330 1.620 3.672 -0.078

Fc1ccc(-c2ccc(F)[nH]2)cc1

Energy above the relaxed shape: 1.431 eV

atom x y z Fx Fy Fz
F1 -1.901 -0.488 -4.084 0.253 0.554 0.076
C2 -1.284 -0.233 -2.907 1.020 -5.091 -0.236
C3 -0.416 -1.309 -2.412 -0.453 3.841 0.687
C4 0.203 -1.007 -1.144 -0.542 -4.065 -3.509
C5 -0.201 0.032 -0.391 2.859 -0.986 3.863
C6 0.425 0.171 1.022 -2.127 1.688 -4.812
C7 0.675 1.344 1.660 -0.508 0.905 -1.076
C8 1.222 0.955 2.848 1.813 0.209 4.672
C9 1.282 -0.434 2.895 1.634 2.260 3.077
F10 1.830 -1.204 3.879 -0.825 0.410 -1.382
N11 0.842 -0.865 1.748 -0.689 -2.201 -1.419
C12 -1.058 0.902 -0.913 -1.568 2.130 1.038
C13 -1.686 0.763 -2.109 0.074 1.830 -1.391
H14 -0.168 -2.123 -3.067 0.119 -0.227 0.119
H15 0.865 -1.809 -0.822 0.184 0.457 0.365
H16 0.534 2.360 1.266 -0.007 -0.785 0.334
H17 1.558 1.579 3.722 -0.371 -0.702 -1.281
H18 0.623 -1.786 1.476 -0.013 -1.073 -0.002
H19 -1.329 1.715 -0.297 -0.368 0.937 0.504
H20 -2.236 1.572 -2.569 -0.483 -0.094 0.372